Proton affinities (computed, isolated molecules, 298.15 K, ±3 kJ/mol):

CC(=O)Nc1ccc2cccc(C(=O)O)c2c1

ion formed: atom, proton affinity (kJ/mol)
CC(=[OH+])Nc1ccc2cccc(C(=O)O)c2c1: O, 904
CC(=O)Nc1ccc2cccc(C(O)=[OH+])c2c1: O, 882

CC(=O)Nc1ccc2cccc(C(C)(C)C)c2c1

CC(=[OH+])Nc1ccc2cccc(C(C)(C)C)c2c1: O, 911